# Bond dissociation enthalpies of C#Cc1nc(SC)n[nH]1, computed (gas phase, 298.15 K, from a machine-learned potential, ±0.5 kcal/mol)

| bond | radicals formed | bond dissociation enthalpy (kcal/mol) |
| --- | --- | --- |
| C-C | [C]#C + CSc1n[c][nH]n1 | 143.4 |
| C-H | [C]#Cc1nc(SC)n[nH]1 + hydrogen atom, [H] | 130.9 |
| C-H | C#Cc1nc(S[CH2])n[nH]1 + hydrogen atom, [H] | 95.4 |
| N-H | C#CC1=NC(SC)=N[N]1 + hydrogen atom, [H] | 94.5 |
| C-S | C#Cc1n[c]n[nH]1 + C[S] | 93.1 |
| C-S | C#Cc1nc([S])n[nH]1 + methyl radical, [CH3] | 72.1 |